Bond dissociation enthalpies of C=CCSSCC(=C)C, calculated (isolated molecules, 298.15 K, ±2 kJ/mol)

| bond | radicals formed | bond dissociation enthalpy (kJ/mol) |
| --- | --- | --- |
| C-H | [CH]=C(C)CSSCC=C + [H] | 469 |
| C-H | [CH]=CCSSCC(=C)C + [H] | 468 |
| C-H | C=[C]CSSCC(=C)C + [H] | 458 |
| C-C | C=[C]CSSCC=C + [CH3] | 424 |
| C-C | [CH]=C + [CH2]SSCC(=C)C | 402 |
| C-C | [CH2]SSCC=C + C=[C]C | 396 |
| C-H | [CH2]C(=C)CSSCC=C + [H] | 374 |
| C-H | C=CCSS[CH]C(=C)C + [H] | 354 |
| C-H | C=C[CH]SSCC(=C)C + [H] | 350 |
| S-S | C=CC[S] + C=C(C)C[S] | 285 |
| C-S | C=CCS[S] + [CH2]C(=C)C | 201 |
| C-S | [CH2]C=C + C=C(C)CS[S] | 193 |